**Conformers of CC(=O)NCC(=N)OCB(O)O, calculated (isolated molecules, atoms numbered as in the SMILES, hydrogens last, ±0.1 kcal/mol)**

| conformer | shape | relative energy (kcal/mol) |
| --- | --- | --- |
| 1 | C1-C2-N4-C5 175°; C2-N4-C5-C6 -57°; N4-C5-C6-N7 158°; C5-C6-O8-C9 172°; C6-O8-C9-B10 -69°; hydrogen bond O11-H···O3 1.82 Å | 0.00 |
| 2 | C1-C2-N4-C5 -174°; C2-N4-C5-C6 80°; N4-C5-C6-N7 152°; C5-C6-O8-C9 -166°; C6-O8-C9-B10 148°; hydrogen bond O12-H···O3 2.01 Å | 0.73 |
| 3 | C1-C2-N4-C5 171°; C2-N4-C5-C6 -64°; N4-C5-C6-N7 151°; C5-C6-O8-C9 179°; C6-O8-C9-B10 -173° | 3.35 |
| 4 | C1-C2-N4-C5 169°; C2-N4-C5-C6 -61°; N4-C5-C6-N7 150°; C5-C6-O8-C9 177°; C6-O8-C9-B10 -172° | 5.27 |